Calculated isomers (gas phase, 298.15 K)

C5H7F3O2S (±0.5 kcal/mol):

| isomer | enthalpy above the lowest of these (kcal/mol) |
| --- | --- |
| CSCO/C=C\OC(F)(F)F | 37.7 |
| CCOC(=S)COC(F)(F)F | 19.3 |
| C[S@@](=O)C/C(O)=C\C(F)(F)F | 29.3 |
| CSC[C@@H](C=O)OC(F)(F)F | 19.2 |
| C=CS(=O)(=O)CCC(F)(F)F | 26.8 |
| CSCC(=O)[C@@H](O)C(F)(F)F | 12.4 |
| CS[C@@H](O)/C=C/OC(F)(F)F | 26.6 |
| CC(=O)OCSCC(F)(F)F | 0.0 |
| COCSC(=O)CC(F)(F)F | 17.4 |
| CS(=O)(=O)C/C=C/C(F)(F)F | 24.9 |
| FC(F)(F)O[C@@H]1CCSCO1 | 11.8 |

C13H24F4N2O (±0.3 kcal/mol):

| isomer | enthalpy above the lowest of these (kcal/mol) |
| --- | --- |
| CO[C@@H]1CN[C@@](F)([C@@H]([C@@H](C)C(F)(F)F)[C@H](C)N(C)C)C1 | 1.6 |
| CO[C@@H]1CN[C@](F)([C@@H]([C@@H](C)C(F)(F)F)[C@H](C)N(C)C)C1 | 0.0 |
| CO[C@@H]1CN[C@@](F)([C@H]([C@@H](C)N(C)C)[C@H](C)C(F)(F)F)C1 | 0.1 |
| CO[C@@H]1CN[C@@](F)([C@H]([C@@H](C)C(F)(F)F)[C@H](C)N(C)C)C1 | 1.4 |

C10H18N2 (±0.5 kcal/mol):

| isomer | enthalpy above the lowest of these (kcal/mol) |
| --- | --- |
| C1C[C@@H]2CN[C@H]3CCNC[C@@]23C1 | 3.5 |
| CC(C)c1cc(C(C)(C)C)n[nH]1 | 0.0 |
| C1C[C@@H]2CC[C@@]23CCN[C@H]3CN1 | 25.5 |

C13H12FNS (±0.3 kcal/mol):

| isomer | enthalpy above the lowest of these (kcal/mol) |
| --- | --- |
| N#C[C@@H]1S[C@@H](F)C[C@H]1/C=C\c1ccccc1 | 3.3 |
| N#C[C@@H]1S[C@@H](F)C[C@H]1/C=C/c1ccccc1 | 1.3 |
| N#C[C@@H]1S[C@@H](F)C[C@@H]1/C=C/c1ccccc1 | 0.0 |
| N#C[C@@H]1S[C@@H](F)C[C@@H]1/C=C\c1ccccc1 | 2.2 |

C7H6N2OS (±0.5 kcal/mol):

| isomer | enthalpy above the lowest of these (kcal/mol) |
| --- | --- |
| C#CNC(=S)Nc1ccco1 | 72.0 |
| N#CC[C@@H](N=O)c1cccs1 | 76.8 |
| Oc1ccc2nc(S)[nH]c2c1 | 5.7 |
| C#Cc1ccnc([S@@](C)=O)n1 | 80.9 |
| CC(=O)Nc1ccc(C#N)s1 | 12.8 |
| Oc1nc2ccc(S)cc2[nH]1 | 0.0 |
| Oc1cc(-c2cccs2)[nH]n1 | 26.3 |
| [N-]=[N+]=CC(=O)Cc1cccs1 | 50.9 |

C17H35NO2SSi (±0.3 kcal/mol):

| isomer | enthalpy above the lowest of these (kcal/mol) |
| --- | --- |
| CC[Si](C)(C)[C@@H]1OCCCN1CC[C@]1(C)COC[C@@H](SC)C1 | 4.3 |
| CC[Si](C)(C)[C@@H]1OCCCN1CC[C@]1(C)COC[C@H](SC)C1 | 0.0 |
| CC[Si](C)(C)[C@@H]1OCCCN1CC[C@@]1(C)COC[C@@H](SC)C1 | 0.7 |
| CC[Si](C)(C)[C@@H]1OCCCN1CC[C@@]1(C)COC[C@H](SC)C1 | 1.3 |

C10H16O (±0.2 kcal/mol):

| isomer | enthalpy above the lowest of these (kcal/mol) |
| --- | --- |
| C=C[C@@H](C)OC/C=C\C(=C)C | 3.2 |
| C=C[C@@H](C)OC/C=C/C(=C)C | 0.0 |

C14H14O (±0.2 kcal/mol):

| isomer | enthalpy above the lowest of these (kcal/mol) |
| --- | --- |
| Cc1ccc([C@H]2C=C[C@@H](C=O)C=C2)cc1 | 0.1 |
| Cc1ccc([C@H]2C=C[C@H](C=O)C=C2)cc1 | 0.0 |